Isomers, computed (gas phase, 298.15 K, from a machine-learned potential, ±1 kJ/mol)

**C5H8N2O4**

{"isomer": "CC(=O)O/C=N\\OC(=O)CN", "relative_enthalpy_kj_per_mol": 0}
{"isomer": "CC(=O)O/C=N/OC(=O)CN", "relative_enthalpy_kj_per_mol": 5}

**C17H20O**

{"isomer": "C(=C\\C1CCCCCC1)/c1occ2ccccc12", "relative_enthalpy_kj_per_mol": 0}
{"isomer": "C(=C/C1CCCCCC1)/c1occ2ccccc12", "relative_enthalpy_kj_per_mol": 6}

**C10H18N2O**

{"isomer": "CO/C(CCC#N)=N/CC(C)(C)C", "relative_enthalpy_kj_per_mol": 0}
{"isomer": "CO/C(CCC#N)=N\\CC(C)(C)C", "relative_enthalpy_kj_per_mol": 15}

**C10H20N2O**

{"isomer": "C/C(=N\\O)[C@@]1(C(C)(C)C)CCNC1", "relative_enthalpy_kj_per_mol": 0}
{"isomer": "C/C(=N/O)[C@@]1(C(C)(C)C)CCNC1", "relative_enthalpy_kj_per_mol": 18}